Conformers (computed, isolated molecules, atoms numbered as in the SMILES, hydrogens last, ±0.1 kcal/mol)

N#CC(=O)[C@H]1CC[C@H]2[C@H](CCC[C@@H]2NC[C@@H]2CCCN2)[C@H]1S:

conformer: shape, relative energy (kcal/mol)
1: C2-C3-C5-C6 -177°; C12-C13-N14-C15 161°; C13-N14-C15-C16 -177°; N14-C15-C16-C17 61°; C9-C21-S22-H49 65°; C3 on C5 equatorial; C13 on C8 equatorial; C10 on C9 axial; S22 on C21 axial; C7 on C8 axial; C21 on C9 equatorial; N14 on C13 axial, 0.00
2: C2-C3-C5-C6 -171°; C12-C13-N14-C15 80°; C13-N14-C15-C16 -158°; N14-C15-C16-C17 69°; C9-C21-S22-H49 -133°; C3 on C5 equatorial; C13 on C8 equatorial; C10 on C9 axial; S22 on C21 axial; C7 on C8 axial; C21 on C9 equatorial; N14 on C13 axial, 0.82
3: C2-C3-C5-C6 -172°; C12-C13-N14-C15 64°; C13-N14-C15-C16 172°; N14-C15-C16-C17 63°; C9-C21-S22-H49 -143°; C3 on C5 equatorial; C13 on C8 equatorial; C10 on C9 axial; S22 on C21 axial; C7 on C8 axial; C21 on C9 equatorial; N14 on C13 axial, 0.88
4: C2-C3-C5-C6 46°; C12-C13-N14-C15 65°; C13-N14-C15-C16 174°; N14-C15-C16-C17 63°; C9-C21-S22-H49 -162°; C3 on C5 equatorial; C13 on C8 equatorial; C10 on C9 axial; S22 on C21 axial; C7 on C8 axial; C21 on C9 equatorial; N14 on C13 axial, 1.05
5: C2-C3-C5-C6 -176°; C12-C13-N14-C15 62°; C13-N14-C15-C16 80°; N14-C15-C16-C17 -75°; C9-C21-S22-H49 62°; C3 on C5 equatorial; C13 on C8 equatorial; C10 on C9 axial; S22 on C21 axial; C7 on C8 axial; C21 on C9 equatorial; N14 on C13 axial, 3.74

N#CC(=O)[C@H]1CC[C@H]2[C@@H](CCC[C@H]2NC[C@H]2CCCN2)[C@H]1S:

1: C2-C3-C5-C6 -177°; C12-C13-N14-C15 -66°; C13-N14-C15-C16 -171°; N14-C15-C16-C17 -61°; C9-C21-S22-H49 68°; C3 on C5 equatorial; C13 on C8 equatorial; C10 on C9 equatorial; S22 on C21 axial; C7 on C8 equatorial; C21 on C9 equatorial; N14 on C13 axial, 0.00
2: C2-C3-C5-C6 -173°; C12-C13-N14-C15 -160°; C13-N14-C15-C16 176°; N14-C15-C16-C17 67°; C9-C21-S22-H49 -139°, 6.78
3: C2-C3-C5-C6 -19°; C12-C13-N14-C15 -77°; C13-N14-C15-C16 -179°; N14-C15-C16-C17 61°; C9-C21-S22-H49 66°, 7.65
4: C2-C3-C5-C6 -180°; C12-C13-N14-C15 -162°; C13-N14-C15-C16 61°; N14-C15-C16-C17 58°; C9-C21-S22-H49 71°, 8.07

N#CC(=O)[C@H]1CC[C@@H]2[C@H](CCC[C@H]2NC[C@@H]2CCCN2)[C@@H]1S:

1: C2-C3-C5-C6 -176°; C12-C13-N14-C15 57°; C13-N14-C15-C16 165°; N14-C15-C16-C17 63°; C9-C21-S22-H49 163°; C3 on C5 axial; C13 on C8 equatorial; C10 on C9 equatorial; S22 on C21 axial; C7 on C8 equatorial; C21 on C9 equatorial; N14 on C13 equatorial, 0.00
2: C2-C3-C5-C6 50°; C12-C13-N14-C15 35°; C13-N14-C15-C16 72°; N14-C15-C16-C17 171°; C9-C21-S22-H49 84°; C3 on C5 axial; C13 on C8 equatorial; C10 on C9 equatorial; S22 on C21 axial; C7 on C8 equatorial; C21 on C9 equatorial; N14 on C13 equatorial, 0.38
3: C2-C3-C5-C6 -176°; C12-C13-N14-C15 -66°; C13-N14-C15-C16 -166°; N14-C15-C16-C17 -63°; C9-C21-S22-H49 160°; C3 on C5 axial; C13 on C8 equatorial; C10 on C9 equatorial; S22 on C21 axial; C7 on C8 equatorial; C21 on C9 equatorial; N14 on C13 equatorial, 1.12
4: C2-C3-C5-C6 -176°; C12-C13-N14-C15 -60°; C13-N14-C15-C16 -54°; N14-C15-C16-C17 -59°; C9-C21-S22-H49 161°; C3 on C5 axial; C13 on C8 equatorial; C10 on C9 equatorial; S22 on C21 axial; C7 on C8 equatorial; C21 on C9 equatorial; N14 on C13 equatorial, 1.42
5: C2-C3-C5-C6 -72°; C12-C13-N14-C15 -67°; C13-N14-C15-C16 -162°; N14-C15-C16-C17 -177°; C9-C21-S22-H49 -71°, 4.11

N#CC(=O)c1c(O)nnc(N)c1Cl:

1: C2-C3-C5-C6 -50°; C5-C6-O7-H14 179°; N9-C10-N11-H15 -156°, 0.00
2: C2-C3-C5-C6 -165°; C5-C6-O7-H14 -5°; N9-C10-N11-H15 154°; hydrogen bond O7-H···O4 1.74 Å, 1.14

N#CC(=O)c1ncccc1C(F)F:

1: C2-C3-C5-N6 5°; C9-C10-C11-F12 -105°, 0.00
2: C2-C3-C5-N6 11°; C9-C10-C11-F12 -125°, 4.16
3: C2-C3-C5-N6 -134°; C9-C10-C11-F12 -15°, 4.93

N#CC(=O)c1nnsn1:

1: C2-C3-C5-N6 180°, 0.00
2: C2-C3-C5-N6 0°, 0.19